**Calculated bond strengths (isolated molecules, 298.15 K, some bonds left out, ±0.5 kcal/mol)**

CC(=O)C1CCCC(C(F)(F)F)O1

bond: radicals formed | bond dissociation enthalpy (kcal/mol)
C-C: C[C]=O + FC(F)(F)C1CCC[CH]O1 | 80.8
C-C: [CH3] + O=[C]C1CCCC(C(F)(F)F)O1 | 86.3
C-H: [CH2]C(=O)C1CCCC(C(F)(F)F)O1 + [H] | 95.6
C-C: CC(=O)C1CCC[CH]O1 + F[C](F)F | 96.1
C-H: CC(=O)C1CCC[C](C(F)(F)F)O1 + [H] | 96.2
C-H: CC(=O)C1C[CH]CC(C(F)(F)F)O1 + [H] | 99.5
C-H: CC(=O)C1[CH]CCC(C(F)(F)F)O1 + [H] | 100.5
C-F: CC(=O)C1CCCC([C](F)F)O1 + [F] | 127.5

CC(=O)C1CCCC(C)O1

C-C: C[C]=O + CC1CCC[CH]O1 | 80.5
C-C: [CH3] + CC1CCCC([C]=O)O1 | 86.0
C-C: CC(=O)C1CCC[CH]O1 + [CH3] | 89.3
C-H: C[C]1CCCC(C(C)=O)O1 + [H] | 95.4
C-H: [CH2]C(=O)C1CCCC(C)O1 + [H] | 95.5
C-H: CC(=O)C1C[CH]CC(C)O1 + [H] | 99.2
C-H: CC(=O)C1[CH]CCC(C)O1 + [H] | 100.3
C-H: CC(=O)C1CC[CH]C(C)O1 + [H] | 100.7
C-H: [CH2]C1CCCC(C(C)=O)O1 + [H] | 102.9